# Enthalpies of isomers, calculated (gas phase, 298.15 K)

## C6H10BrN (±0.8 kJ/mol)

{"isomer": "C=C(/C=C/Br)N(C)C", "enthalpy_above_the_lowest_of_these_kj_per_mol": 0.0}
{"isomer": "C=C(/C=C\\Br)N(C)C", "enthalpy_above_the_lowest_of_these_kj_per_mol": 6.5}

## C11H12O3S (±1 kJ/mol)

{"isomer": "CS(=O)(=O)/C=C/[C@H](C=O)c1ccccc1", "enthalpy_above_the_lowest_of_these_kj_per_mol": 2.1}
{"isomer": "CS(=O)(=O)/C=C\\[C@H](C=O)c1ccccc1", "enthalpy_above_the_lowest_of_these_kj_per_mol": 0.0}

## C7H14N2OS (±2 kJ/mol)

{"isomer": "NN[C@H]1SO[C@@H]2CCCC[C@@H]21", "enthalpy_above_the_lowest_of_these_kj_per_mol": 170.7}
{"isomer": "CN(C(=O)CN)[C@H]1CCSC1", "enthalpy_above_the_lowest_of_these_kj_per_mol": 25.8}
{"isomer": "C=C[C@](O)(S)CN1CCNC1", "enthalpy_above_the_lowest_of_these_kj_per_mol": 161.4}
{"isomer": "CC(C)[C@H]1CNS[C@@H]1C(N)=O", "enthalpy_above_the_lowest_of_these_kj_per_mol": 0.0}
{"isomer": "CC(=O)N[C@H]1CCSCNC1", "enthalpy_above_the_lowest_of_these_kj_per_mol": 11.0}

## C12H26BClO2Si (±1.1 kJ/mol)

{"isomer": "C[Si](C)(C)[C@H]1CCCC[C@@H](B(O)O)[C@H]1CCCl", "enthalpy_above_the_lowest_of_these_kj_per_mol": 13.1}
{"isomer": "C[Si](C)(C)[C@H]1CCCC[C@H](B(O)O)[C@H]1CCCl", "enthalpy_above_the_lowest_of_these_kj_per_mol": 6.0}
{"isomer": "C[Si](C)(C)[C@H]1CCCC[C@@H](B(O)O)[C@@H]1CCCl", "enthalpy_above_the_lowest_of_these_kj_per_mol": 0.0}
{"isomer": "C[Si](C)(C)[C@H]1CCCC[C@H](B(O)O)[C@@H]1CCCl", "enthalpy_above_the_lowest_of_these_kj_per_mol": 9.7}

## C6H8F2O2 (±0.8 kJ/mol)

{"isomer": "O/C(=C\\[C@H]1CO1)CC(F)F", "enthalpy_above_the_lowest_of_these_kj_per_mol": 0.0}
{"isomer": "O/C(=C/[C@H]1CO1)CC(F)F", "enthalpy_above_the_lowest_of_these_kj_per_mol": 22.7}

## C9H18N2O (±0.9 kJ/mol)

{"isomer": "CN(C)[C@H]1NC(=O)[C@H]1C(C)(C)C", "enthalpy_above_the_lowest_of_these_kj_per_mol": 22.1}
{"isomer": "CN(C)[C@H]1NC(=O)[C@@H]1C(C)(C)C", "enthalpy_above_the_lowest_of_these_kj_per_mol": 0.0}

## C11H20O2 (±1 kJ/mol)

{"isomer": "CCO[C@H]1CO[C@H]2CCCC[C@@H]2C1", "enthalpy_above_the_lowest_of_these_kj_per_mol": 1.9}
{"isomer": "CCO[C@H]1CO[C@@H]2CCCC[C@@H]2C1", "enthalpy_above_the_lowest_of_these_kj_per_mol": 28.7}
{"isomer": "CCO[C@H]1CO[C@H]2CCCC[C@H]2C1", "enthalpy_above_the_lowest_of_these_kj_per_mol": 32.7}
{"isomer": "CCO[C@H]1CO[C@@H]2CCCC[C@H]2C1", "enthalpy_above_the_lowest_of_these_kj_per_mol": 0.0}

## C11H12N6O5S (±4 kJ/mol)

{"isomer": "O=COC[C@H](O)c1nc2c(nc1S(=O)(=O)c1nn[nH]n1)CCC2", "enthalpy_above_the_lowest_of_these_kj_per_mol": 0.0}
{"isomer": "NS(=O)(=O)[C@H]1Cc2nc(/C=N/O)c(COc3cnon3)nc2C1", "enthalpy_above_the_lowest_of_these_kj_per_mol": 181.4}